Computed forces (kJ/mol/nm, ±9) and positions (nm), distorted molecules. Atoms in the order of the SMILES, hydrogens last

C=C(Cl)/C=C\[Si](C)(C)C:

Energy above the relaxed shape: 29.4 kJ/mol

atom Fx Fy Fz x y z
C1 -560 70 1957 0.2051 0.0721 0.1661
C2 -86 -1454 -1708 0.2373 0.0832 0.0397
Cl3 186 357 -157 0.3178 0.2222 -0.0208
C4 -551 955 521 0.2148 -0.0263 -0.0627
C5 1056 599 385 0.0931 -0.0789 -0.0909
Si6 -329 -155 734 -0.0767 -0.0282 -0.0324
C7 1500 -552 1348 -0.1005 0.1584 -0.0254
C8 1073 1629 -1394 -0.1225 -0.1097 0.1340
C9 857 -916 -691 -0.1941 -0.0966 -0.1581
H10 -54 -338 -276 0.2243 0.1540 0.2362
H11 343 462 -436 0.1563 -0.0178 0.2067
H12 -48 -155 43 0.3039 -0.0535 -0.1182
H13 -158 -410 -382 0.0981 -0.1562 -0.1651
H14 -410 298 28 -0.2021 0.1795 0.0024
H15 -820 -337 -537 -0.0294 0.2022 0.0501
H16 -106 368 -761 -0.0728 0.2022 -0.1187
H17 431 -1789 -32 -0.0954 -0.2100 0.1373
H18 482 478 798 -0.0749 -0.0597 0.2146
H19 -1803 73 238 -0.2253 -0.1002 0.1474
H20 -860 312 163 -0.2957 -0.0776 -0.1332
H21 -179 -74 119 -0.1717 -0.0543 -0.2568
H22 37 579 44 -0.1843 -0.2070 -0.1667

Bond to hydrogen, length, relaxed length, force on H away from its neighbour:
C1–H10 0.1095 0.1079 -439
C1–H11 0.1101 0.1079 -690
C4–H12 0.1084 0.1086 -23
C5–H13 0.1073 0.1089 552
C7–H14 0.1074 0.1092 454
C7–H15 0.1126 0.1089 -1009
C7–H16 0.1067 0.1091 789
C8–H17 0.1039 0.1091 1838
C8–H18 0.1061 0.1090 1047
C8–H19 0.1041 0.1092 1818
C9–H20 0.1063 0.1091 916
C9–H21 0.1097 0.1091 -172
C9–H22 0.1112 0.1091 -575

C=CO[C@H](/C=C\[S@](C)=O)c1ccco1:

Energy above the relaxed shape: 705.9 kJ/mol

atom Fx Fy Fz x y z
C1 -8309 8676 4210 -0.0052 0.3118 -0.1021
C2 10064 724 -12918 0.0760 0.2539 -0.1607
O3 2008 -7697 2007 0.1380 0.1475 -0.1632
C4 -2831 4047 3355 0.0916 0.0560 -0.0590
C5 1437 -2491 1544 0.1813 -0.0495 -0.0302
C6 2808 -44 -345 0.1955 -0.1263 0.0819
S7 -2688 144 -2335 0.1459 -0.0872 0.2529
C8 2654 -1605 4081 0.0301 -0.2314 0.2404
O9 1187 -738 588 0.0547 0.0335 0.2440
C10 -1573 -2110 -3615 -0.0488 0.0106 -0.0632
C11 -4141 -107 -109 -0.1571 0.0000 0.0144
C12 8118 61 -3088 -0.2762 -0.0639 -0.0656
C13 -3767 6703 14423 -0.2021 -0.1091 -0.1899
O14 7637 2959 945 -0.0888 -0.0655 -0.1907
H15 -3158 -2279 5263 -0.0546 0.2871 -0.0246
H16 87 884 -630 -0.0365 0.4083 -0.1307
H17 -1344 -985 2438 0.1247 0.3116 -0.2620
H18 1670 -1541 -2000 0.0633 0.1257 0.0421
H19 509 -236 -837 0.2351 -0.0873 -0.1132
H20 -2014 1630 63 0.2813 -0.2089 0.0790
H21 -1670 718 -2724 -0.0442 -0.2234 0.1725
H22 1065 -128 -749 -0.0271 -0.2382 0.3383
H23 -1285 1187 371 0.0986 -0.3226 0.2233
H24 792 -368 -1056 -0.1797 0.0425 0.1151
H25 -3020 -819 1222 -0.3665 -0.0934 -0.0348
H26 -4238 -6583 -10104 -0.2293 -0.1548 -0.2598

Bond to hydrogen, length, relaxed length, force on H away from its neighbour:
C1–H15 0.0952 0.1078 6517
C1–H16 0.1054 0.1078 954
C2–H17 0.1263 0.1080 -2923
C4–H18 0.1260 0.1088 -2832
C5–H19 0.1059 0.1084 999
C6–H20 0.1191 0.1084 -2582
C8–H21 0.1010 0.1089 3118
C8–H22 0.1136 0.1088 -1174
C8–H23 0.1153 0.1088 -1757
C11–H24 0.1116 0.1076 -1253
C12–H25 0.0999 0.1074 3350
C13–H26 0.0878 0.1074 12779

CC(=O)C[C@H]1CC=CCC1:

Energy above the relaxed shape: 95.1 kJ/mol

atom Fx Fy Fz x y z
C1 4 33 6 -0.1064 -0.1068 0.3360
C2 -9 4 -55 -0.1202 -0.0630 0.1924
O3 5 13 -11 -0.2170 -0.0925 0.1259
C4 132 112 -14 -0.0067 0.0209 0.1374
C5 -180 -1851 -162 -0.0097 0.0404 -0.0132
C6 -2064 6721 2603 0.0946 0.1310 -0.0623
C7 378 -1274 -1430 0.1068 0.1552 -0.2041
C8 -54 93 -641 0.0680 0.0574 -0.2861
C9 66 4 29 0.0050 -0.0700 -0.2379
C10 -479 -768 115 0.0237 -0.0884 -0.0877
H11 8 -14 1 -0.0242 -0.1780 0.3441
H12 1 2 -6 -0.1985 -0.1534 0.3697
H13 -1 -11 -8 -0.0817 -0.0218 0.3997
H14 11 17 -34 -0.0118 0.1174 0.1891
H15 -5 -6 -1 0.0882 -0.0239 0.1687
H16 184 192 -109 -0.1110 0.0704 -0.0415
H17 1145 -676 366 0.1844 0.1345 -0.0063
H18 1039 -2480 -853 0.0516 0.2473 -0.0197
H19 1 0 298 0.1540 0.2436 -0.2454
H20 -180 15 -50 0.0827 0.0690 -0.3928
H21 0 -10 3 0.0480 -0.1546 -0.2919
H22 19 15 -2 -0.1017 -0.0697 -0.2621
H23 12 -134 -80 -0.0385 -0.1703 -0.0518
H24 -33 4 33 0.1282 -0.1142 -0.0672

Bond to hydrogen, length, relaxed length, force on H away from its neighbour:
C1–H11 0.1090 0.1090 15
C1–H12 0.1086 0.1086 -4
C1–H13 0.1091 0.1091 -13
C4–H14 0.1096 0.1096 -2
C4–H15 0.1095 0.1095 -2
C5–H16 0.1094 0.1094 -90
C6–H17 0.1059 0.1097 1142
C6–H18 0.1311 0.1094 -2818
C7–H19 0.1084 0.1084 -113
C8–H20 0.1083 0.1083 26
C9–H21 0.1092 0.1092 6
C9–H22 0.1094 0.1094 -18
C10–H23 0.1089 0.1089 68
C10–H24 0.1096 0.1096 -26

O=C(CCO)[C@H](O)B(O)O:

Energy above the relaxed shape: 117.9 kJ/mol

atom Fx Fy Fz x y z
O1 -368 -1343 -1044 -0.0452 -0.0804 -0.1922
C2 2072 -216 1261 0.0213 -0.0198 -0.1137
C3 -1317 466 -5012 0.1456 -0.0825 -0.0341
C4 -488 -2832 5352 0.0879 -0.1654 0.0638
O5 336 -2232 -65 -0.0035 -0.0849 0.1541
C6 383 2576 -308 -0.0248 0.1129 -0.0757
O7 -615 -732 308 0.0662 0.1947 0.0007
B8 -1306 -1673 1270 -0.1561 0.1015 0.0070
O9 -970 2764 3126 -0.2495 0.0071 -0.0265
O10 -3480 -2023 -1332 -0.1725 0.1677 0.1238
H11 -577 367 932 0.2050 -0.1390 -0.1116
H12 1211 1672 861 0.2031 -0.0082 0.0074
H13 -33 338 -537 0.0319 -0.2534 0.0316
H14 -1311 749 -860 0.1729 -0.2103 0.1302
H15 1074 1542 -1427 -0.0509 -0.1521 0.2137
H16 199 -336 303 -0.0537 0.1671 -0.1685
H17 662 485 -554 0.1238 0.2378 -0.0597
H18 966 -2076 -3265 -0.2245 -0.0393 -0.0991
H19 3561 2502 990 -0.0994 0.2162 0.1397

Bond to hydrogen, length, relaxed length, force on H away from its neighbour:
C3–H11 0.1128 0.1088 -1128
C3–H12 0.1027 0.1088 2235
C4–H13 0.1092 0.1092 -97
C4–H14 0.1168 0.1092 -1730
O5–H15 0.1016 0.0958 -2359
C6–H16 0.1113 0.1096 -468
O7–H17 0.0939 0.0958 985
O9–H18 0.0897 0.0962 3985
O10–H19 0.0892 0.0962 4457

CC(=O)NC[C@H](N=O)S(C)(=O)=O:

Energy above the relaxed shape: 39.0 kJ/mol

atom Fx Fy Fz x y z
C1 1335 941 -479 -0.1887 0.0704 0.3123
C2 3036 1854 386 -0.0762 0.0352 0.2187
O3 -2382 -1074 108 0.0345 0.0974 0.2195
N4 -2837 -1683 -391 -0.0926 -0.0664 0.1349
C5 512 769 -500 0.0026 -0.1098 0.0390
C6 322 -337 -418 0.0216 -0.0071 -0.0702
N7 -663 -344 -63 -0.0942 0.0162 -0.1585
O8 415 389 -144 -0.1874 -0.0585 -0.1360
S9 -329 -988 -959 0.1578 -0.0562 -0.1806
C10 2009 -949 1595 0.1763 0.0871 -0.2879
O11 829 1482 1173 0.1060 -0.1678 -0.2614
O12 -910 51 -555 0.2776 -0.0704 -0.1007
H13 -154 -71 272 -0.1445 0.0784 0.4105
H14 3 317 -3 -0.2256 0.1680 0.2839
H15 -1081 -1158 138 -0.2694 0.0042 0.3076
H16 1156 559 215 -0.1874 -0.1079 0.1256
H17 -542 -550 -96 -0.0210 -0.2045 -0.0042
H18 1074 -129 642 0.0970 -0.1194 0.0854
H19 61 513 324 0.0518 0.0884 -0.0312
H20 -1519 326 -876 0.0870 0.1065 -0.3369
H21 -176 -113 -230 0.2121 0.1691 -0.2247
H22 -162 198 -139 0.2567 0.0539 -0.3538

Bond to hydrogen, length, relaxed length, force on H away from its neighbour:
C1–H13 0.1080 0.1087 179
C1–H14 0.1081 0.1088 286
C1–H15 0.1045 0.1087 1562
N4–H16 0.1039 0.1003 -1297
C5–H17 0.1067 0.1087 647
C5–H18 0.1056 0.1088 1254
C6–H19 0.1075 0.1092 590
C10–H20 0.1037 0.1085 1783
C10–H21 0.1095 0.1086 -275
C10–H22 0.1091 0.1088 -96

CCC/C=C/CC(C)=O:

Energy above the relaxed shape: 806.1 kJ/mol

atom Fx Fy Fz x y z
C1 -933 503 -4666 0.2033 -0.1351 -0.0189
C2 -5243 2367 2402 0.2673 -0.0151 0.0332
C3 -617 -1144 5051 0.1884 0.1171 -0.0201
C4 30852 -4267 16082 0.0322 0.1162 0.0359
C5 -30335 3511 -26355 -0.0489 0.1321 -0.0282
C6 1005 -2539 2470 -0.2011 0.1209 0.0016
C7 4410 4833 3115 -0.2743 -0.0146 -0.0554
C8 -944 -7639 5003 -0.2433 -0.1231 0.0241
O9 -3594 -81 -4639 -0.3418 -0.0085 -0.1475
H10 -65 288 1771 0.2095 -0.1324 -0.1373
H11 1108 -2597 1083 0.2594 -0.2189 -0.0053
H12 55 114 866 0.0962 -0.1503 -0.0099
H13 80 86 -1207 0.2637 -0.0137 0.1470
H14 4110 111 -1230 0.3608 0.0006 0.0053
H15 -752 -559 -2033 0.2402 0.1978 0.0452
H16 225 716 -580 0.1854 0.1146 -0.1267
H17 1 -566 4950 0.0195 0.1018 0.1318
H18 412 816 3418 -0.0461 0.1231 -0.1606
H19 -107 588 -2086 -0.2104 0.1110 0.1192
H20 -897 1606 -439 -0.2561 0.1984 -0.0398
H21 2316 365 -2767 -0.3166 -0.1206 0.1317
H22 -2023 1107 -501 -0.1331 -0.1475 0.0553
H23 937 2380 292 -0.2856 -0.2292 -0.0146

Bond to hydrogen, length, relaxed length, force on H away from its neighbour:
C1–H10 0.1186 0.1090 -1765
C1–H11 0.1018 0.1089 2894
C1–H12 0.1085 0.1090 2
C2–H13 0.1139 0.1093 -1208
C2–H14 0.0988 0.1091 4253
C3–H15 0.1160 0.1093 -1869
C3–H16 0.1067 0.1092 557
C4–H17 0.0978 0.1088 4937
C5–H18 0.1327 0.1086 -3456
C6–H19 0.1184 0.1090 -2113
C6–H20 0.1037 0.1088 1852
C8–H21 0.1302 0.1091 -3583
C8–H22 0.1171 0.1089 -2268
C8–H23 0.1206 0.1084 -2516